Computed geometry (gas phase, Å, at the energy minimum)

**C[C@@H](NS(=O)(=O)[C@@H]1CCCN1)Oc1ncnn1/C=N/O, C9H16N6O4S**

36
C[C@@H](NS(=O)(=O)[C@@H]1CCCN1)Oc1ncnn1/C=N/O C9H16N6O4S
H 0.4241 -0.9922 -0.9015
H -3.7647 0.1067 -0.5495
C -2.1337 -0.0895 0.7885
C 3.0076 -2.2402 0.7677
C 0.2990 2.8059 -1.5580
N -1.3429 -1.0206 1.5254
H -3.5747 4.4735 -0.3572
N 1.0628 1.8064 -1.3696
C 2.9372 -0.7370 0.9954
H 2.7451 1.1974 -1.8945
C 1.9894 -2.4507 -0.3519
O 0.1124 -2.9186 1.9964
H -0.8262 -0.6075 2.2900
C -2.7779 3.7571 -0.4496
N -2.8433 2.5054 0.0989
C -1.6917 1.9853 -0.2485
H -3.7657 -1.3979 0.3890
H 4.0066 -2.5763 0.4995
H 2.6830 -2.7660 1.6631
O -1.2445 -2.9299 -0.0867
O -1.2191 0.7853 0.0238
C 0.8997 -1.4238 -0.0203
H 0.5549 3.6654 -2.1639
H 3.5509 -0.2131 0.2513
H 1.3333 0.4946 0.4733
S -0.4401 -2.2382 0.8697
H -2.6539 -1.2225 -0.9667
N 1.5092 -0.4302 0.8393
H 2.4230 -2.1917 -1.3189
N -1.6804 4.0371 -1.1057
O 2.2549 2.0017 -2.0797
H 1.6091 -3.4677 -0.4156
C -3.1428 -0.6930 -0.1559
H -2.6262 0.5536 1.5142
N -0.9590 2.8734 -0.9752
H 3.2845 -0.4422 1.9835

Rotational constants (GHz): 0.477, 0.249, 0.180

**C[C@@H](NS(=O)(=O)[C@@H]1CCCN1)Oc1ncnn1/C=N\O, C9H16N6O4S**

36
C[C@@H](NS(=O)(=O)[C@@H]1CCCN1)Oc1ncnn1/C=N\O C9H16N6O4S
H -1.3307 1.2137 -1.9755
H 0.9436 2.5905 -2.9790
H -1.1863 -1.4657 -0.4742
O 3.3402 -3.2688 2.0624
C -3.2876 -1.3094 -0.0990
H 0.7487 0.8432 -3.2232
H 1.0085 2.2316 -0.5025
H -1.9576 -0.5497 2.3186
S -1.7024 2.1826 0.0320
C 4.0871 0.4107 0.6727
H -3.5169 -1.8450 -1.0178
C 0.6028 1.4912 -1.1850
H -1.7156 -2.4701 0.8875
H 0.8439 -2.1762 0.2797
N -3.3125 0.1357 -0.3351
C 1.1761 1.6080 -2.5750
O 0.9687 0.1715 -0.6335
N -0.8070 1.5851 -1.1996
H 3.8193 -2.4356 1.8839
H -4.2376 0.5252 -0.4352
H 5.0277 0.8795 0.9007
N 3.8134 -0.8081 1.0755
O -0.7744 2.7014 0.9865
H -3.1736 1.2337 1.5085
C 1.8045 -2.1838 0.7684
N 2.5458 -1.0084 0.5835
C 2.1647 0.1128 -0.0765
C -1.8604 -1.5186 0.3805
C -2.5570 0.7715 0.7316
N 3.1061 1.0262 -0.0475
O -2.7235 3.0018 -0.5355
C -1.6374 -0.3175 1.3046
H 2.2549 1.4850 -2.5390
H -3.9985 -1.6225 0.6743
H -0.6011 0.0062 1.3533
N 2.1241 -3.2277 1.4289

Rotational constants (GHz): 0.496, 0.219, 0.173

**CC(=O)c1nc(C(=O)O)cs1, C6H5NO3S**

16
CC(=O)c1nc(C(=O)O)cs1 C6H5NO3S
C 0.5010 -1.6849 -1.2674
H -1.7477 2.6663 -1.1002
S -0.9313 0.5604 -2.0698
O -1.2277 3.2621 1.6150
C -0.0794 -0.3675 -0.8939
H 2.0600 -1.8409 0.1760
H 1.5856 -3.3769 -0.6012
O 0.3636 -2.0855 -2.4031
H 0.5616 -2.6152 0.6488
N -0.0053 0.1794 0.2903
C -0.6864 2.1947 1.5411
C -1.2051 1.7590 -0.8979
O -0.0640 1.6241 2.5816
C 1.2273 -2.4374 -0.1944
C -0.6435 1.3878 0.2931
H 0.2912 0.7745 2.2822

Rotational constants (GHz): 1.910, 0.638, 0.480

**CCc1ccnc(C(C)(C)C)n1, C10H16N2**

28
CCc1ccnc(C(C)(C)C)n1 C10H16N2
H -1.5202 0.1290 -1.9627
C 3.2184 -0.6172 -1.3091
H 2.7493 1.9012 1.5104
C 2.7410 0.8102 -1.0539
H -3.1878 -0.2639 -1.5081
C -2.2708 0.2280 -1.1816
H 2.3791 -1.2422 -1.6069
H -1.1191 -2.3629 0.7972
N -0.4203 0.8095 1.7664
H 3.6608 -1.0453 -0.4101
H 2.3453 1.2313 -1.9787
C -1.4802 -1.8886 -0.1161
C -0.4925 0.2745 0.5451
C -2.8595 -0.2697 1.1924
H 0.7997 1.8165 3.0817
C -1.7825 -0.4059 0.1235
C 1.6501 0.8472 -0.0254
H -3.7656 -0.7714 0.8503
C 1.8200 1.4294 1.2276
C 0.7415 1.3818 2.0916
H -0.7244 -2.0062 -0.8908
H -2.3887 -2.4031 -0.4308
H -2.5452 -0.7171 2.1331
N 0.4945 0.2706 -0.3601
H 3.9655 -0.6380 -2.1004
H 3.5708 1.4384 -0.7299
H -2.4859 1.2882 -1.0403
H -3.0930 0.7759 1.3858

Rotational constants (GHz): 1.506, 0.673, 0.535

**CN(C)COC(=N)COc1ccccc1, C11H16N2O2**

31
CN(C)COC(=N)COc1ccccc1 C11H16N2O2
H -3.4448 2.9538 0.8882
O 2.5285 -0.5072 -0.1259
H -1.9918 0.4525 -0.0609
C -2.3838 3.0262 0.6546
C 0.6182 -1.6272 0.9068
C 0.7199 -4.0376 1.1001
H 0.2708 -4.9706 1.4070
C -2.5391 1.0909 -0.7672
C 1.9743 -4.0253 0.4932
H -0.6830 3.8395 -1.1467
C 1.8728 -1.6291 0.3066
C 0.8251 1.0943 -0.7970
C 1.9447 0.7413 0.1573
N -2.1501 2.4873 -0.6727
H -2.3465 0.7232 -1.7713
H 1.5796 0.7943 1.1843
H -2.0955 4.0758 0.6786
C -0.8613 2.7684 -1.1795
H 2.7365 1.4794 0.0443
H 0.0672 -0.7111 1.0573
C 2.5510 -2.8293 0.0981
H -1.8210 2.4939 1.4312
H -0.9237 -2.8343 1.7662
H -0.7536 2.3743 -2.1844
H -3.6028 1.0049 -0.5500
H 1.1039 -0.3298 -1.9658
N 0.4959 0.4753 -1.8491
H 2.5067 -4.9511 0.3283
H 3.5242 -2.7990 -0.3703
O 0.2254 2.2155 -0.3637
C 0.0527 -2.8390 1.3024

Rotational constants (GHz): 1.183, 0.313, 0.273

**N#C[C@@]12CCCC[C@@H](Sc3ncncn3)[C@H]1CCC2, C14H18N4S**

37
N#C[C@@]12CCCC[C@@H](Sc3ncncn3)[C@H]1CCC2 C14H18N4S
H 0.8516 -0.6207 2.8257
H 3.3529 0.8109 -5.1998
H -3.3128 0.3278 -0.6678
N 2.3239 0.0151 -3.6126
C -0.3651 0.3520 0.4148
H -0.1496 0.8364 1.3729
C -0.6925 1.4740 -0.5659
H -3.5515 0.7753 1.0141
S 1.0267 -1.0193 -1.6272
C -2.8020 0.6679 0.2315
C -1.8658 -1.5757 -0.1868
H -1.1185 -1.9837 3.7020
H -1.7646 0.1329 2.7117
C 0.8767 -0.4907 0.1106
H 0.4785 -2.5801 0.5256
H 1.1103 -2.3346 3.0240
C -1.8830 -0.7832 2.1261
C 3.2396 2.1110 -2.2657
H -2.9074 -1.1285 2.2799
H 1.7348 0.1605 0.2705
H -2.5690 2.5964 -0.7728
N 2.4668 1.2583 -1.5950
C 0.5678 -1.5993 2.4282
H 3.6102 2.9637 -1.7110
C -2.0424 1.9652 -0.0598
N 3.5953 2.0197 -3.5421
C 1.0286 -1.7507 0.9748
C 2.0362 0.2209 -2.3175
H 0.0812 2.2390 -0.5855
H 2.0808 -2.0344 0.9460
H -1.1771 -2.8084 2.1611
C -1.7211 -0.3794 0.6512
N -2.0120 -2.5333 -0.8209
C 3.0980 0.9412 -4.1564
H -1.9046 2.5425 0.8565
C -0.9263 -1.8558 2.6351
H -0.7946 1.0674 -1.5751

Rotational constants (GHz): 0.678, 0.228, 0.214